Interaction energies (computed, gas phase, molecules kept rigid in the shapes that they have in contact, zero with the same shapes far apart, ±0.4 kJ/mol)

**CC#CC=O and acetic acid (CC(=O)O), C···C**

distance (Å): interaction energy (kJ/mol)
2.97: -12
3.17: -21
3.37: -24
3.57: -22
3.77: -20
4.07: -16
4.37: -12
4.87: -8
5.37: -5
6.37: -3
7.37: -1
9.37: -1

**O=C(O)/C=C/F and phenol (Oc1ccccc1), H···O**

1.44: -20
1.64: -43
1.84: -48
2.04: -45
2.24: -40
2.54: -31
2.84: -23
3.34: -14
3.84: -8
4.84: -3
5.84: -2
7.84: -1

**C=C(C)CCO and ammonia (N), H···N**

1.56: -10
1.76: -26
1.96: -29
2.16: -28
2.36: -24
2.66: -18
2.96: -13
3.46: -8
3.96: -5
4.96: -2
5.96: -1
7.96: 0